# Heats of reaction, computed (gas phase, 298.15 K, from a machine-learned potential, ±4 kJ/mol)

| reaction | type | heat of reaction (kJ/mol) | ΔG (kJ/mol) | log10 K |
| --- | --- | --- | --- | --- |
| COC(=O)CC(=O)Nc1cccc(N(C)C)c1[N+](=O)[O-] + O → COC(=O)CC(=O)Nc1cccc(N(C)C)c1 + O[N+](=O)[O-] | reverse of the nitration of the aromatic ring with nitric acid | 94 | 85 | -14.9 |
| COC(=O)CC(=O)Nc1cc(N)ccc1Cl + Cl → COC(=O)CC(=O)Nc1cccc(N)c1 + ClCl | reverse of the chlorination of the aromatic ring | 122 | 119 | -20.8 |
| COC(=O)CC(=O)Nc1cc(NC(C)=O)cc([N+](=O)[O-])c1 + O → COC(=O)CC(=O)Nc1cccc(NC(C)=O)c1 + O[N+](=O)[O-] | reverse of the nitration of the aromatic ring with nitric acid | 125 | 119 | -20.9 |
| COC(=O)C(Cl)C(=O)Nc1cccc(O)c1 + Cl → COC(=O)CC(=O)Nc1cccc(O)c1 + ClCl | reverse of the chlorination of a saturated carbon | 93 | 89 | -15.6 |
| COC(=O)CC(=O)Nc1cc([N+](=O)[O-])cc(S(C)(=O)=O)c1 + O → COC(=O)CC(=O)Nc1cccc(S(C)(=O)=O)c1 + O[N+](=O)[O-] | reverse of the nitration of the aromatic ring with nitric acid | 118 | 111 | -19.5 |
| CSc1cccc(NC(=O)CC(=O)OCCl)c1 + Cl → COC(=O)CC(=O)Nc1cccc(SC)c1 + ClCl | reverse of the chlorination of a saturated carbon | 114 | 110 | -19.3 |
| CCC(=O)Nc1cccc([N+](=O)[O-])c1 + COC=O → COC(=O)CC(=O)Nc1cccc([N+](=O)[O-])c1 + C | reverse of the exchange of groups with methane | -42 | -29 | 5.1 |
| COC(=O)c1cccc(NC(=O)C(Cl)C(=O)O)c1 + Cl → COC(=O)c1cccc(NC(=O)CC(=O)O)c1 + ClCl | reverse of the chlorination of a saturated carbon | 89 | 86 | -15.0 |
| CC(C)(C)CC(=O)Nc1cccc(C(=O)OCCl)c1 + Cl → COC(=O)c1cccc(NC(=O)CC(C)(C)C)c1 + ClCl | reverse of the chlorination of a saturated carbon | 117 | 113 | -19.8 |
| CC(C)CC(=O)Nc1cccc(C(=O)O)c1 + CO → COC(=O)c1cccc(NC(=O)CC(C)C)c1 + O | reverse of the hydrolysis of the C(=O)-O bond | -21 | -15 | 2.7 |
| COC(=O)c1cc(NC(=O)CC(F)(F)F)ccc1[N+](=O)[O-] + O → COC(=O)c1cccc(NC(=O)CC(F)(F)F)c1 + O[N+](=O)[O-] | reverse of the nitration of the aromatic ring with nitric acid | 98 | 92 | -16.0 |
| CN=CCC(=O)Nc1cccc(C(=O)OC)c1 + O → COC(=O)c1cccc(NC(=O)CC=O)c1 + CN | reverse of the imine formation with methylamine | 30 | 23 | -4.1 |